**Calculated reaction enthalpies from bond strengths (isolated molecules, 298.15 K, bond dissociation enthalpies in kJ/mol, ±3 kJ/mol)**

CC(=O)Oc1ccc(C(=O)O)cc1 + hydrogen chloride, Cl → O=C(CCl)Oc1ccc(C(=O)O)cc1 + hydrogen, [H][H]: ΔH 90.8 kJ/mol
  broken: C-H in CC(=O)Oc1ccc(C(=O)O)cc1 412.0, Cl-H in hydrogen chloride, Cl 431.1
  formed: C-Cl in O=C(CCl)Oc1ccc(C(=O)O)cc1 316.9, H-H in hydrogen, [H][H] 435.4

NC(=O)c1cccc(C(=O)NCS)c1 + hydrogen bromide, Br → O=C(NCS)c1cccc(Br)c1 + formamide, NC=O: ΔH 52.4 kJ/mol
  broken: C-C in NC(=O)c1cccc(C(=O)NCS)c1 422.7, Br-H in hydrogen bromide, Br 364.7
  formed: C-Br in O=C(NCS)c1cccc(Br)c1 342.4, C-H in formamide, NC=O 392.6

Cc1ccc(CC(=O)NCC(N)=O)cc1 + chlorine, ClCl → Cc1ccc(CC(=O)NCC(N)=O)cc1Cl + hydrogen chloride, Cl: ΔH -124.9 kJ/mol
  broken: C-H in Cc1ccc(CC(=O)NCC(N)=O)cc1 471.4, Cl-Cl in chlorine, ClCl 242.0
  formed: C-Cl in Cc1ccc(CC(=O)NCC(N)=O)cc1Cl 407.2, H-Cl in hydrogen chloride, Cl 431.1